# Calculated bond dissociation enthalpies (gas phase, 298.15 K, machine-learned potential, ±3 kJ/mol)

## COC(=O)CNS(=O)(=O)c1cccc(S)c1

bond	radicals formed	bond dissociation enthalpy (kJ/mol)
C-O	[CH3] + [O]C(=O)CNS(=O)(=O)c1cccc(S)c1	378
C-O	C[O] + O=[C]CNS(=O)(=O)c1cccc(S)c1	426
C-C	CO[C]=O + [CH2]NS(=O)(=O)c1cccc(S)c1	373
C-N	[CH2]C(=O)OC + [NH]S(=O)(=O)c1cccc(S)c1	370
N-S	COC(=O)C[NH] + O=[S](=O)c1cccc(S)c1	313
C-S	COC(=O)CN[S](=O)=O + Sc1c[c]ccc1	357
C-S	COC(=O)CNS(=O)(=O)c1c[c]ccc1 + [SH]	367
C-H	[CH2]OC(=O)CNS(=O)(=O)c1cccc(S)c1 + [H]	419
C-H	COC(=O)[CH]NS(=O)(=O)c1cccc(S)c1 + [H]	361
N-H	COC(=O)C[N]S(=O)(=O)c1cccc(S)c1 + [H]	442
C-H	COC(=O)CNS(=O)(=O)c1[c]ccc(S)c1 + [H]	482
C-H	COC(=O)CNS(=O)(=O)c1c[c]cc(S)c1 + [H]	470
C-H	COC(=O)CNS(=O)(=O)c1cc[c]c(S)c1 + [H]	473
S-H	COC(=O)CNS(=O)(=O)c1cccc([S])c1 + [H]	341
C-H	COC(=O)CNS(=O)(=O)c1[c]c(S)ccc1 + [H]	479

## CCC(C)(C)c1ccc(C)cc1

bond	radicals formed	bond dissociation enthalpy (kJ/mol)
C-C	[CH3] + [CH2]C(C)(C)c1ccc(C)cc1	376
C-C	[CH2]C + C[C](C)c1ccc(C)cc1	312
C-C	CC[C](C)c1ccc(C)cc1 + [CH3]	317
C-C	CC[C](C)C + Cc1cc[c]cc1	414
C-C	CCC(C)(C)c1cc[c]cc1 + [CH3]	433
C-H	[CH2]CC(C)(C)c1ccc(C)cc1 + [H]	422
C-H	C[CH]C(C)(C)c1ccc(C)cc1 + [H]	413
C-H	[CH2]C(C)(CC)c1ccc(C)cc1 + [H]	427
C-H	CCC(C)(C)c1[c]cc(C)cc1 + [H]	465
C-H	CCC(C)(C)c1c[c]c(C)cc1 + [H]	469
C-H	[CH2]c1ccc(C(C)(C)CC)cc1 + [H]	374

## COCNS(=O)(=O)c1cccc(C(N)=O)c1

bond	radicals formed	bond dissociation enthalpy (kJ/mol)
C-O	[CH3] + NC(=O)c1cccc(S(=O)(=O)NC[O])c1	352
C-O	C[O] + [CH2]NS(=O)(=O)c1cccc(C(N)=O)c1	353
C-N	[CH2]OC + [NH]S(=O)(=O)c1cccc(C(N)=O)c1	376
N-S	COC[NH] + NC(=O)c1cccc([S](=O)=O)c1	313
C-S	COCN[S](=O)=O + NC(=O)c1c[c]ccc1	356
C-C	COCNS(=O)(=O)c1c[c]ccc1 + N[C]=O	423
C-N	COCNS(=O)(=O)c1cccc([C]=O)c1 + [NH2]	412
C-H	[CH2]OCNS(=O)(=O)c1cccc(C(N)=O)c1 + [H]	406
C-H	CO[CH]NS(=O)(=O)c1cccc(C(N)=O)c1 + [H]	393
N-H	COC[N]S(=O)(=O)c1cccc(C(N)=O)c1 + [H]	432
C-H	COCNS(=O)(=O)c1[c]ccc(C(N)=O)c1 + [H]	481
C-H	COCNS(=O)(=O)c1c[c]cc(C(N)=O)c1 + [H]	474
C-H	COCNS(=O)(=O)c1cc[c]c(C(N)=O)c1 + [H]	467
N-H	COCNS(=O)(=O)c1cccc(C([NH])=O)c1 + [H]	465
C-H	COCNS(=O)(=O)c1[c]c(C(N)=O)ccc1 + [H]	471

## CN(C)C(C)(O)CC1CN1

bond	radicals formed	bond dissociation enthalpy (kJ/mol)
C-N	[CH3] + C[N]C(C)(O)CC1CN1	326
C-N	C[N]C + C[C](O)CC1CN1	319
C-C	CN(C)[C](O)CC1CN1 + [CH3]	347
C-O	C[C](CC1CN1)N(C)C + [OH]	403
C-C	C[C](O)N(C)C + [CH2]C1CN1	349
C-C	[CH2]C(C)(O)N(C)C + [CH]1CN1	416
C-H	[CH2]N(C)C(C)(O)CC1CN1 + [H]	399
C-H	[CH2]C(O)(CC1CN1)N(C)C + [H]	430
O-H	CN(C)C(C)([O])CC1CN1 + [H]	454
C-H	CN(C)C(C)(O)[CH]C1CN1 + [H]	416
C-H	CN(C)C(C)(O)C[C]1CN1 + [H]	438
C-H	CN(C)C(C)(O)CC1[CH]N1 + [H]	442
N-H	CN(C)C(C)(O)CC1C[N]1 + [H]	400

## CC(=O)Nc1cccc(OCOC(C)=O)c1

bond	radicals formed	bond dissociation enthalpy (kJ/mol)
C-C	[CH3] + CC(=O)OCOc1cccc(N[C]=O)c1	368
C-N	C[C]=O + CC(=O)OCOc1cccc([NH])c1	348
C-N	CC([NH])=O + CC(=O)OCOc1c[c]ccc1	460
C-O	CC(=O)Nc1c[c]ccc1 + CC(=O)OC[O]	419
C-O	CC(=O)Nc1cccc([O])c1 + [CH2]OC(C)=O	291
C-O	[CH2]Oc1cccc(NC(C)=O)c1 + CC([O])=O	375
C-O	CC(=O)Nc1cccc(OC[O])c1 + C[C]=O	407
C-C	CC(=O)Nc1cccc(OCO[C]=O)c1 + [CH3]	396
C-H	[CH2]C(=O)Nc1cccc(OCOC(C)=O)c1 + [H]	410
N-H	CC(=O)[N]c1cccc(OCOC(C)=O)c1 + [H]	402
C-H	CC(=O)Nc1[c]ccc(OCOC(C)=O)c1 + [H]	477
C-H	CC(=O)Nc1c[c]cc(OCOC(C)=O)c1 + [H]	473
C-H	CC(=O)Nc1cc[c]c(OCOC(C)=O)c1 + [H]	478
C-H	CC(=O)Nc1cccc(O[CH]OC(C)=O)c1 + [H]	416
C-H	[CH2]C(=O)OCOc1cccc(NC(C)=O)c1 + [H]	412
C-H	CC(=O)Nc1[c]c(OCOC(C)=O)ccc1 + [H]	472

## CC(=O)COC(=O)c1cccc(C2CC2)c1

bond	radicals formed	bond dissociation enthalpy (kJ/mol)
C-C	[CH3] + O=[C]COC(=O)c1cccc(C2CC2)c1	357
C-C	C[C]=O + [CH2]OC(=O)c1cccc(C2CC2)c1	340
C-O	[CH2]C(C)=O + [O]C(=O)c1cccc(C2CC2)c1	342
C-O	CC(=O)C[O] + O=[C]c1cccc(C2CC2)c1	415
C-C	CC(=O)CO[C]=O + [c]1cccc(C2CC2)c1	457
C-C	CC(=O)COC(=O)c1c[c]ccc1 + [CH]1CC1	474
C-H	[CH2]C(=O)COC(=O)c1cccc(C2CC2)c1 + [H]	405
C-H	CC(=O)[CH]OC(=O)c1cccc(C2CC2)c1 + [H]	376
C-H	CC(=O)COC(=O)c1[c]ccc(C2CC2)c1 + [H]	477
C-H	CC(=O)COC(=O)c1c[c]cc(C2CC2)c1 + [H]	472
C-H	CC(=O)COC(=O)c1cc[c]c(C2CC2)c1 + [H]	470
C-H	CC(=O)COC(=O)c1cccc([C]2CC2)c1 + [H]	411
C-H	CC(=O)COC(=O)c1cccc(C2[CH]C2)c1 + [H]	453
C-H	CC(=O)COC(=O)c1[c]c(C2CC2)ccc1 + [H]	478